**Conformers (computed, gas phase, atoms numbered as in the SMILES, hydrogens last, machine-learned potential, ±0.1 kcal/mol)**

**c1cc2c(s1)OC[C@@H]1NCCC[C@H]1CC2**

| conformer | shape | ΔE (kcal/mol) |
| --- | --- | --- |
| 1 | C7 on C8 equatorial; C14 on C13 equatorial | 0.00 |
| 2 | C7 on C8 equatorial; C14 on C13 equatorial | 0.37 |
| 3 | C7 on C8 equatorial; C14 on C13 equatorial | 1.83 |
| 4 | differs in other angles | 7.39 |
| 5 | differs in other angles | 7.50 |

**c1cc2c3c(ccc2cn1)CNCO3**

| conformer | shape | ΔE (kcal/mol) |
| --- | --- | --- |
| 1 | differs in other angles | 0.00 |
| 2 | differs in other angles | 3.61 |

**c1cc2c3c(ccc2nn1)CC[C@@H]3CNc1cn[nH]n1**

| conformer | shape | ΔE (kcal/mol) |
| --- | --- | --- |
| 1 | C12-C13-C14-N15 75°; C13-C14-N15-C16 67°; C14-N15-C16-C17 -167° | 0.00 |
| 2 | C12-C13-C14-N15 -175°; C13-C14-N15-C16 -70°; C14-N15-C16-C17 170° | 0.08 |
| 3 | C12-C13-C14-N15 -59°; C13-C14-N15-C16 171°; C14-N15-C16-C17 166° | 0.94 |
| 4 | C12-C13-C14-N15 -58°; C13-C14-N15-C16 173°; C14-N15-C16-C17 -28° | 1.45 |
| 5 | C12-C13-C14-N15 75°; C13-C14-N15-C16 69°; C14-N15-C16-C17 41° | 1.57 |

**c1cc2c3c(ccc2o1)NCC3**

| conformer | shape | ΔE (kcal/mol) |
| --- | --- | --- |
| 1 | differs in other angles | 0.00 |
| 2 | differs in other angles | 1.65 |

**c1cc2c[nH]cc2cc1OC[C@@H]1CC[C@@H]2SCCC[C@H]2C1**

| conformer | shape | ΔE (kcal/mol) |
| --- | --- | --- |
| 1 | C8-C9-O10-C11 2°; C9-O10-C11-C12 79°; O10-C11-C12-C13 -178°; C11 on C12 axial; S16 on C15 equatorial; C19 on C20 equatorial; C14 on C15 equatorial; C21 on C20 equatorial | 0.00 |
| 2 | C8-C9-O10-C11 6°; C9-O10-C11-C12 76°; O10-C11-C12-C13 173°; C11 on C12 axial; S16 on C15 equatorial; C19 on C20 equatorial; C14 on C15 equatorial; C21 on C20 equatorial | 0.05 |
| 3 | C8-C9-O10-C11 141°; C9-O10-C11-C12 -60°; O10-C11-C12-C13 -56°; C11 on C12 axial; S16 on C15 equatorial; C19 on C20 equatorial; C14 on C15 equatorial; C21 on C20 equatorial | 1.69 |
| 4 | C8-C9-O10-C11 -2°; C9-O10-C11-C12 102°; O10-C11-C12-C13 63°; C11 on C12 axial; S16 on C15 equatorial; C19 on C20 equatorial; C14 on C15 equatorial; C21 on C20 equatorial | 2.00 |
| 5 | C8-C9-O10-C11 -1°; C9-O10-C11-C12 -178°; O10-C11-C12-C13 -180° | 3.90 |

**c1cc2c[nH]cc2cc1OC[C@@H]1CC[C@H]2SCCC[C@H]2C1**

| conformer | shape | ΔE (kcal/mol) |
| --- | --- | --- |
| 1 | C8-C9-O10-C11 1°; C9-O10-C11-C12 -180°; O10-C11-C12-C13 -175°; C11 on C12 equatorial; S16 on C15 equatorial; C19 on C20 axial; C14 on C15 axial; C21 on C20 equatorial | 0.00 |
| 2 | C8-C9-O10-C11 -138°; C9-O10-C11-C12 58°; O10-C11-C12-C13 178°; C11 on C12 equatorial; S16 on C15 equatorial; C19 on C20 axial; C14 on C15 axial; C21 on C20 equatorial | 2.23 |
| 3 | C8-C9-O10-C11 -167°; C9-O10-C11-C12 170°; O10-C11-C12-C13 -62°; C11 on C12 equatorial; S16 on C15 equatorial; C19 on C20 axial; C14 on C15 axial; C21 on C20 equatorial | 2.56 |
| 4 | C8-C9-O10-C11 168°; C9-O10-C11-C12 -171°; O10-C11-C12-C13 62°; C11 on C12 equatorial; S16 on C15 equatorial; C19 on C20 axial; C14 on C15 axial; C21 on C20 equatorial | 2.84 |
| 5 | C8-C9-O10-C11 107°; C9-O10-C11-C12 176°; O10-C11-C12-C13 -178°; C11 on C12 equatorial; S16 on C15 equatorial; C19 on C20 axial; C14 on C15 axial; C21 on C20 equatorial | 3.03 |